**Calculated geometry (gas phase, Å, at the energy minimum)**

23
C6H15PS
H -0.0536 -0.2730 1.0914
H 0.5997 0.3528 -1.2786
H -2.1516 -2.6705 1.6039
H -3.3103 0.3185 -0.8661
C 1.0011 -0.5299 -0.7758
S 2.4482 1.1395 0.9735
P -1.6454 -1.3817 -0.3911
C -2.2403 0.3374 -0.6612
C 2.0138 2.5189 -0.0984
H 0.4064 -1.9363 0.7387
H 0.9815 2.4594 -0.4366
H -2.0576 0.9679 0.2117
H 2.1368 3.4261 0.4884
H -1.7468 0.7751 -1.5279
H -3.5822 -1.8368 1.0022
H 3.0747 0.0318 -1.0411
H 1.1077 -1.2975 -1.5465
C 2.3874 -0.2089 -0.2286
H 2.7931 -1.0733 0.2992
C 0.0269 -1.0132 0.2907
C -2.5143 -1.7308 1.1887
H -2.3578 -0.9360 1.9200
H 2.6825 2.5607 -0.9566

Structure: CSCCCP(C)C

27
C7H18SSi
C -2.4829 0.7841 0.9467
H 2.9861 -2.9858 -1.1287
H -2.2210 1.3682 -2.2697
Si -1.0540 1.4099 -0.0830
H -1.4065 -0.1637 -1.9733
H -2.3410 1.0207 2.0025
C 2.1608 -3.5438 -0.6898
H 1.3782 1.0777 -0.0374
H 0.7088 1.0038 1.5762
C -0.9425 3.2707 0.0478
H -2.5937 -0.2976 0.8596
H -0.2129 -1.2912 1.0946
H -3.4219 1.2393 0.6282
S 2.0438 -3.2069 1.0751
C -1.3115 0.9181 -1.8689
C 0.5493 0.6636 0.5471
H 2.0607 -1.0887 2.0707
H -1.8509 3.7507 -0.3188
H -0.7939 3.5843 1.0822
H -0.4776 1.2426 -2.4934
H 2.7589 -1.0117 0.4594
H -0.1052 3.6527 -0.5383
C 0.6005 -0.8654 0.5036
H 0.4542 -1.2117 -0.5222
H 2.3590 -4.6074 -0.7972
C 1.9198 -1.4063 1.0366
H 1.2357 -3.3060 -1.2094

Structure: CSCCC[Si](C)(C)C

28
C11H13F3S
C 4.0285 -0.5938 1.8261
F 4.8868 -1.2012 1.0000
H 2.4737 1.5015 2.5110
H -0.8096 2.3446 -0.8543
H -3.7027 0.0612 -2.4380
H 0.4199 2.2831 1.3893
C 0.9606 1.4348 0.9891
F 3.7036 -1.4897 2.7721
C -2.0240 0.7615 -0.0605
H -1.2662 -1.1730 0.5360
H -3.9600 -1.5514 -3.1148
C -3.7532 -0.9991 -2.2015
H 0.8578 -0.7791 -1.5624
H -2.9180 1.1717 -0.5339
C 2.1144 0.9992 1.6248
C -0.7861 1.2545 -0.8145
C 1.2107 -0.2807 -0.6692
H -3.0179 -1.0392 0.5993
F 4.6957 0.3888 2.4427
C 2.3666 -0.7272 -0.0391
H -4.5563 -1.1826 -1.4896
C 0.4921 0.8021 -0.1639
C -2.1350 -0.7560 0.0253
H -2.0049 1.1537 0.9600
C 2.8162 -0.0855 1.1081
H 2.9172 -1.5653 -0.4405
H -0.8208 0.8868 -1.8399
S -2.1890 -1.6196 -1.5615

Structure: CSCCCc1ccc(C(F)(F)F)cc1

25
C10H13FS
H -1.7205 -2.9429 3.3323
H -2.3701 2.6433 -1.4956
H -0.0888 -2.3666 3.7067
C 1.0732 -1.0443 0.6827
C -1.1801 0.8807 -1.0968
C 0.3216 -1.0989 -0.6495
H -0.6284 -1.6131 -0.5033
C -0.3661 2.8237 -2.2103
H 0.9485 -0.2360 2.6823
H 1.2787 -2.0615 1.0215
H 2.0627 0.5106 -1.9733
C 0.3432 -0.2734 1.7758
C 1.0901 0.9724 -1.8589
H -1.9833 0.3483 -0.6047
C 0.0664 0.2685 -1.2230
C 0.8848 2.2527 -2.3586
F -0.5753 4.0612 -2.6930
H 0.9063 -1.6892 -1.3569
S -1.2904 -0.9115 2.2134
H 0.1631 0.7542 1.4587
H -0.4218 -3.1747 2.1547
H 1.6695 2.8023 -2.8568
C -1.4077 2.1624 -1.5886
H 2.0441 -0.5652 0.5294
C -0.8198 -2.5030 2.9117

Structure: CSCCCc1ccc(F)cc1

22
C8H12S2
H 1.9031 -3.5405 -1.6240
S 1.4798 -1.2484 -1.2678
H -0.4697 -0.6174 -2.4916
C 0.8600 2.8865 1.4915
H 0.5489 -3.0033 -2.6308
C -0.7634 -0.4924 0.9894
H -2.0801 -0.2155 -0.6953
H 1.7537 0.8585 1.3473
C -0.3991 3.4100 1.4503
C -0.3890 0.9388 1.2130
H 1.7488 3.4850 1.6168
H 0.1010 -1.1048 1.2469
H -0.6966 4.4410 1.5362
H -1.4380 -1.8386 -0.5451
S -1.5794 2.1842 1.2454
C 0.9955 -2.9422 -1.6399
H 0.1217 0.6453 -1.4169
C 0.8633 1.4699 1.3527
H 0.3047 -3.3363 -0.8980
H -1.5774 -0.7795 1.6568
C -1.1768 -0.7826 -0.4556
C -0.1110 -0.4180 -1.4812

Structure: CSCCCc1cccs1

24
C7H15NSi
C -0.8754 3.3561 1.0441
H -0.9475 0.0734 1.9017
H -0.6574 -2.3481 1.0511
H -1.9573 -0.9366 -1.3482
C -0.9956 -0.9577 -1.8628
H 2.1273 -1.9185 -2.1552
H 1.0928 -2.3263 1.2712
N -0.8675 4.2447 0.3043
H -0.0081 2.2702 2.5888
H 0.4593 1.5361 -0.3921
Si 0.4318 -0.9054 -0.6584
H 2.1530 -0.1606 -2.2795
C 0.3773 0.7024 0.3128
C 2.0515 -0.9933 -1.5822
H -1.7679 2.2772 2.5811
H 0.3749 -3.2953 -0.0127
H 2.8983 -0.9574 -0.8953
C 0.2979 -2.3484 0.5240
H -1.7688 0.8307 0.5507
C -0.8858 2.2035 1.9454
C -0.8721 0.8808 1.1713
H -0.9630 -1.8710 -2.4589
H 1.2679 0.7542 0.9486
H -0.9659 -0.1108 -2.5498

Structure: C[Si](C)(C)CCCC#N